Conformers (computed, gas phase, atoms numbered as in the SMILES, hydrogens last, from a machine-learned potential, ±0.4 kJ/mol)

**CC[C@H]1CN([N+](=O)[O-])CCO1**

conformer,shape,ΔE (kJ/mol)
1,C1-C2-C3-C4 177°; C4-N5-N6-O7 -24°,0.0
2,C1-C2-C3-C4 64°; C4-N5-N6-O7 -24°,1.9
3,C1-C2-C3-C4 177°; C4-N5-N6-O7 -157°,3.3
4,C1-C2-C3-C4 -62°; C4-N5-N6-O7 26°,7.1
5,C1-C2-C3-C4 68°; C4-N5-N6-O7 -159°,24.7

**COC/C=C/C=C/C=C\S(C)(=O)=O**

conformer,shape,ΔE (kJ/mol)
1,C1-O2-C3-C4 179°; O2-C3-C4-C5 0°; C4-C5-C6-C7 179°; C6-C7-C8-C9 176°; C8-C9-S10-C11 -79°,0.0
2,C1-O2-C3-C4 69°; O2-C3-C4-C5 -124°; C4-C5-C6-C7 -180°; C6-C7-C8-C9 177°; C8-C9-S10-C11 -89°,0.8
3,C1-O2-C3-C4 177°; O2-C3-C4-C5 127°; C4-C5-C6-C7 180°; C6-C7-C8-C9 177°; C8-C9-S10-C11 -89°,1.5
4,C1-O2-C3-C4 -81°; O2-C3-C4-C5 -10°; C4-C5-C6-C7 -179°; C6-C7-C8-C9 177°; C8-C9-S10-C11 -82°,2.3
5,C1-O2-C3-C4 70°; O2-C3-C4-C5 -123°; C4-C5-C6-C7 -179°; C6-C7-C8-C9 -179°; C8-C9-S10-C11 -179°,8.7

**COC/C=C/C=C\C=C/S(C)(=O)=O**

conformer,shape,ΔE (kJ/mol)
1,C1-O2-C3-C4 -179°; O2-C3-C4-C5 1°; C4-C5-C6-C7 -180°; C6-C7-C8-C9 174°; C8-C9-S10-C11 -78°,0.0
2,C1-O2-C3-C4 -71°; O2-C3-C4-C5 122°; C4-C5-C6-C7 179°; C6-C7-C8-C9 -173°; C8-C9-S10-C11 78°,3.4
3,C1-O2-C3-C4 -82°; O2-C3-C4-C5 -10°; C4-C5-C6-C7 -180°; C6-C7-C8-C9 173°; C8-C9-S10-C11 -77°,3.7
4,C1-O2-C3-C4 177°; O2-C3-C4-C5 129°; C4-C5-C6-C7 -179°; C6-C7-C8-C9 174°; C8-C9-S10-C11 -79°,4.1
5,C1-O2-C3-C4 -180°; O2-C3-C4-C5 0°; C4-C5-C6-C7 -180°; C6-C7-C8-C9 180°; C8-C9-S10-C11 -180°,8.3

**COC/C=C/C=C\C=C\S(C)(=O)=O**

conformer,shape,ΔE (kJ/mol)
1,C1-O2-C3-C4 -179°; O2-C3-C4-C5 3°; C4-C5-C6-C7 -179°; C6-C7-C8-C9 179°; C8-C9-S10-C11 -111°,0.0
2,C1-O2-C3-C4 69°; O2-C3-C4-C5 -125°; C4-C5-C6-C7 179°; C6-C7-C8-C9 -179°; C8-C9-S10-C11 113°,1.7
3,C1-O2-C3-C4 -82°; O2-C3-C4-C5 -9°; C4-C5-C6-C7 -179°; C6-C7-C8-C9 180°; C8-C9-S10-C11 -111°,2.4
4,C1-O2-C3-C4 79°; O2-C3-C4-C5 120°; C4-C5-C6-C7 -179°; C6-C7-C8-C9 -180°; C8-C9-S10-C11 -112°,7.8

**FC(F)(F)c1cccc(Cc2cnc3ncsc3n2)c1**

conformer,shape,ΔE (kJ/mol)
1,F1-C2-C5-C6 144°; C8-C9-C10-C11 -63°; C9-C10-C11-C12 -89°,0.0
2,F1-C2-C5-C6 -135°; C8-C9-C10-C11 -62°; C9-C10-C11-C12 -89°,0.1
3,F1-C2-C5-C6 -73°; C8-C9-C10-C11 -109°; C9-C10-C11-C12 87°,0.1
4,F1-C2-C5-C6 21°; C8-C9-C10-C11 -78°; C9-C10-C11-C12 -95°,0.1
5,F1-C2-C5-C6 163°; C8-C9-C10-C11 67°; C9-C10-C11-C12 91°,0.2

**C=C[C@H](CCO)C[C@H](C=C)OC(F)(F)F**

conformer,shape,ΔE (kJ/mol)
1,C1-C2-C3-C4 -119°; C2-C3-C4-C5 54°; C3-C4-C5-O6 56°; C4-C5-O6-H24 -81°; C2-C3-C7-C8 -59°,0.0
2,C1-C2-C3-C4 -117°; C2-C3-C4-C5 178°; C3-C4-C5-O6 -51°; C4-C5-O6-H24 -64°; C2-C3-C7-C8 -63°,2.0
3,C1-C2-C3-C4 -117°; C2-C3-C4-C5 172°; C3-C4-C5-O6 -60°; C4-C5-O6-H24 80°; C2-C3-C7-C8 -111°; hydrogen bond O6-H···O11 2.21 Å,3.0
4,C1-C2-C3-C4 7°; C2-C3-C4-C5 178°; C3-C4-C5-O6 -54°; C4-C5-O6-H24 -177°; C2-C3-C7-C8 62°,3.9
5,C1-C2-C3-C4 6°; C2-C3-C4-C5 174°; C3-C4-C5-O6 75°; C4-C5-O6-H24 67°; C2-C3-C7-C8 -145°,7.1